## Proton affinity by substituent (computed, gas phase, 298.15 K, ±2 kJ/mol)

| substituent | molecule | product | proton affinity (kJ/mol) |
| --- | --- | --- | --- |
| hydroxymethyl | CSc1cc(CO)no1 | CSc1cc(CO)[nH+]o1 | 905.2 |
| ethyl | CCc1cc(SC)on1 | CCc1cc(SC)o[nH+]1 | 902.0 |
| acetamido | CSc1cc(NC(C)=O)no1 | CSc1cc(NC(C)=O)[nH+]o1 | 921.8 |
| benzyl | CSc1cc(Cc2ccccc2)no1 | CSc1cc(Cc2ccccc2)[nH+]o1 | 916.4 |
| H | CSc1ccno1 | CSc1cc[nH+]o1 | 876.7 |
| vinyl | C=Cc1cc(SC)on1 | C=Cc1cc(SC)o[nH+]1 | 895.0 |
| cyano | CSc1cc(C#N)no1 | CSc1cc(C#N)[nH+]o1 | 822.5 |
| methoxy | COc1cc(SC)on1 | COc1cc(SC)o[nH+]1 | 897.7 |
| chloro | CSc1cc(Cl)no1 | CSc1cc(Cl)[nH+]o1 | 861.0 |
| bromo | CSc1cc(Br)no1 | CSc1cc(Br)[nH+]o1 | 865.7 |
| isopropyl | CSc1cc(C(C)C)no1 | CSc1cc(C(C)C)[nH+]o1 | 906.5 |
| methylthio | CSc1cc(SC)on1 | CSc1cc(SC)o[nH+]1 | 896.0 |
| tert-butyl | CSc1cc(C(C)(C)C)no1 | CSc1cc(C(C)(C)C)[nH+]o1 | 912.1 |
| carboxy | CSc1cc(C(=O)O)no1 | CSc1cc(C(=O)O)[nH+]o1 | 864.7 |
| phenyl | CSc1cc(-c2ccccc2)no1 | CSc1cc(-c2ccccc2)[nH+]o1 | 909.2 |
| amino | CSc1cc(N)no1 | CSc1cc(N)[nH+]o1 | 914.9 |
| formyl | CSc1cc(C=O)no1 | CSc1cc(C=O)[nH+]o1 | 851.7 |
| acetoxy | CSc1cc(OC(C)=O)no1 | CSc1cc(OC(C)=O)[nH+]o1 | 906.6 |
| ethynyl | C#Cc1cc(SC)on1 | C#Cc1cc(SC)o[nH+]1 | 880.0 |
| dimethylamino | CSc1cc(N(C)C)no1 | CSc1cc(N(C)C)[nH+]o1 | 941.6 |